Relaxed molecules, calculated positions (Å). Atoms in the order of the SMILES, hydrogens last

atom  x (Å)  y (Å)  z (Å)
C1    -0.81  -4.24  2.94
O2    0.27   -3.33  2.85
C3    0.24   -2.44  1.82
C4    -0.78  -2.37  0.87
C5    -0.69  -1.42  -0.15
C6    0.38   -0.54  -0.24
C7    0.42   0.51   -1.32
N8    1.78   0.65   -1.83
C9    -0.02  1.85   -0.73
S10   -0.47  2.99   -2.02
C11   -0.81  4.49   -1.14
O12   -1.70  2.53   -2.60
O13   0.67   3.23   -2.86
C14   1.39   -0.63  0.72
C15   1.32   -1.57  1.74
H16   -0.62  -4.85  3.81
H17   -0.87  -4.87  2.05
H18   -1.76  -3.71  3.07
H19   -1.62  -3.04  0.90
H20   -1.48  -1.37  -0.89
H21   -0.31  0.23   -2.09
H22   2.08   -0.22  -2.25
H23   1.81   1.37   -2.55
H24   0.79   2.29   -0.15
H25   -0.91  1.73   -0.11
H26   -1.63  4.33   -0.45
H27   -1.10  5.21   -1.90
H28   0.09   4.82   -0.63
H29   2.24   0.03   0.65
H30   2.10   -1.65  2.48

Bonds of each atom but hydrogen, with their lengths:
C1: O2 1.42, H16 1.08, H17 1.09, H18 1.10
O2: C1 1.42, C3 1.36
C3: O2 1.36, C4 1.40, C15 1.39
C4: C3 1.40, C5 1.40, H19 1.07
C5: C4 1.40, C6 1.39, H20 1.08
C6: C5 1.39, C7 1.51, C14 1.40
C7: C6 1.51, N8 1.46, C9 1.53, H21 1.10
N8: C7 1.46, H22 1.01, H23 1.02
C9: C7 1.53, S10 1.78, H24 1.09, H25 1.09
S10: C9 1.78, C11 1.77, O12 1.44, O13 1.44
C11: S10 1.77, H26 1.08, H27 1.09, H28 1.09
O12: S10 1.44
O13: S10 1.44
C14: C6 1.40, C15 1.39, H29 1.08
C15: C3 1.39, C14 1.39, H30 1.08

Double bonds: S10=O12, S10=O13
Aromatic bonds: C3:C4, C3:C15, C4:C5, C5:C6, C6:C14, C14:C15

C7 [C@H]: H21, N8, C9 anticlockwise seen from C6

SMILES: COc1ccc([C@H](N)CS(C)(=O)=O)cc1

atom  x (Å)  y (Å)  z (Å)
C1    -1.44  2.98   0.93
C2    -0.91  1.91   1.53
C3    -0.04  0.92   0.83
C4    -0.66  -0.48  0.81
C5    0.16   -1.49  0.02
C6    0.18   -1.21  -1.47
C7    1.20   -1.96  -2.28
O8    -0.59  -0.42  -1.98
N9    1.23   0.81   1.61
O10   2.22   0.82   0.92
H11   -1.23  3.19   -0.11
H12   -2.08  3.66   1.46
H13   -1.12  1.71   2.57
H14   0.20   1.25   -0.19
H15   -0.77  -0.82  1.84
H16   -1.65  -0.39  0.37
H17   -0.27  -2.49  0.14
H18   1.19   -1.56  0.38
H19   1.20   -3.02  -2.01
H20   1.00   -1.84  -3.34
H21   2.19   -1.57  -2.04

Bonds of each atom but hydrogen, with their lengths:
C1: C2 1.34, H11 1.08, H12 1.07
C2: C1 1.34, C3 1.49, H13 1.08
C3: C2 1.49, C4 1.53, N9 1.49, H14 1.10
C4: C3 1.53, C5 1.52, H15 1.09, H16 1.09
C5: C4 1.52, C6 1.52, H17 1.10, H18 1.09
C6: C5 1.52, C7 1.50, O8 1.22
C7: C6 1.50, H19 1.09, H20 1.09, H21 1.09
O8: C6 1.22
N9: C3 1.49, O10 1.21
O10: N9 1.21

Double bonds: C1=C2, C6=O8, N9=O10

C3 [C@H]: H14, C4, N9 anticlockwise seen from C2

SMILES: C=C[C@H](CCC(C)=O)N=O